**Computed bonds broken and formed (gas phase, 298.15 K, bond dissociation enthalpies in kcal/mol, machine-learned potential, ±0.6 kcal/mol)**

C=CCC=COCC(=C)O + water (O) → C=C(O)COO + C=CCC=C
Broken: O-C in C=CCC=COCC(=C)O 100.0, O-H in water (O) 118.6
Formed: O-O in C=C(O)COO 43.2, C-H in C=CCC=C 111.2
ΔH = 218.6 - 154.4 = 64.2 kcal/mol

O=C(O)COC(=O)CC(F)(F)F + chloromethane (CCl) → methane (C) + O=C(O)COC(=O)C(Cl)C(F)(F)F
Broken: H-C in O=C(O)COC(=O)CC(F)(F)F 100.5, C-Cl in chloromethane (CCl) 83.6
Formed: H-C in methane (C) 104.7, C-Cl in O=C(O)COC(=O)C(Cl)C(F)(F)F 75.4
ΔH = 184.1 - 180.1 = 4.0 kcal/mol